**Computed geometry and vibrations (gas phase, Å, at the energy minimum)**

CC[C@@H]1[C@H](C#C[C@H](O)c2ccccc2C(=O)O)CNC[C@H]1C=O, C18H21NO4

Vibrational wavenumbers, cm⁻¹: 4, 21, 26, 42, 61, 80, 84, 96, 105, 120, 166, 175, 192, 197, 220, 226, 257, 262, 291, 311, 338, 351, 381, 390, 406, 416, 441, 446, 485, 522, 531, 579, 605, 614, 621, 648, 650, 674, 727, 737, 753, 758, 777, 804, 809, 815, 858, 883, 896, 904, 909, 933, 967, 979, 980, 1010, 1022, 1051, 1056, 1067, 1074, 1094, 1100, 1116, 1140, 1151, 1160, 1182, 1186, 1194, 1220, 1224, 1232, 1257, 1266, 1279, 1294, 1296, 1305, 1323, 1346, 1352, 1365, 1370, 1374, 1392, 1394, 1398, 1409, 1416, 1430, 1470, 1483, 1486, 1495, 1496, 1503, 1506, 1515, 1529, 1626, 1648, 1770, 1778, 2295, 2909, 3014, 3022, 3028, 3032, 3033, 3036, 3046, 3067, 3086, 3088, 3104, 3108, 3115, 3180, 3195, 3207, 3220, 3506, 3706, 3765
Zero-point energy: 9.927 eV
Entropy at 298.15 K (vibrations below 60 cm^-1 counted as 60): 645.9 J/(mol K)
Rotational constants (GHz): 0.407, 0.156, 0.146

44
CC[C@@H]1[C@H](C#C[C@H](O)c2ccccc2C(=O)O)CNC[C@H]1C=O C18H21NO4
H 0.4004 4.1105 0.6160
H 3.0696 0.4007 -0.9396
C -1.0535 -4.5600 -0.5741
H 3.0868 -0.9270 1.1028
C 2.3552 2.2131 -2.7998
C -1.4822 -1.6559 2.5220
H -0.3076 -4.0153 2.6766
H 0.6228 1.8777 1.5177
H -0.0825 -5.7487 0.9289
H 0.1548 3.7107 -2.9918
C -1.3171 -2.6216 1.4066
H -2.0290 -3.1454 -1.8552
H -3.5827 -0.7332 1.2092
C 2.1726 0.4178 -0.3210
C -2.4407 -1.0357 -0.2982
C -0.6826 0.9229 0.2051
H -1.4175 3.0257 -1.3825
C 1.5475 1.8084 -0.4271
C 0.3065 1.9686 0.4754
C 1.1756 2.1443 -1.8698
C 2.5354 0.0121 1.1016
H -0.7315 -1.1217 4.1356
H -0.9584 -5.3063 -1.3499
H 0.4847 1.3863 -2.2569
H -1.2105 3.4520 0.9104
C -1.5036 0.0708 -0.0397
H 1.1898 4.2924 -1.6926
H 1.6498 -0.1311 1.7207
H 2.1074 2.1506 -3.8764
C -0.3223 3.3591 0.2876
C -1.8094 -2.3583 0.1162
N -0.6792 3.6550 -1.0883
O -3.7201 -0.8288 0.2566
C 0.4682 3.5173 -1.9654
O 3.4982 2.3956 -2.4527
H -2.6041 -1.0920 -1.3748
O -0.5038 -1.7506 3.4386
H 1.4751 -0.3125 -0.7403
C -0.5625 -4.8088 0.6994
H 2.2834 2.5461 -0.0897
O -2.3962 -0.8746 2.6579
C -1.6623 -3.3417 -0.8565
C -0.6887 -3.8363 1.6826
H 3.1643 0.7677 1.5749

CC[C@@H]1[C@@H](C#N)[C@H]1/N=C/c1ccncc1, C12H13N3

Vibrational wavenumbers, cm⁻¹: 30, 40, 54, 89, 99, 122, 158, 187, 226, 255, 271, 310, 342, 384, 394, 449, 483, 516, 547, 623, 661, 677, 751, 774, 819, 829, 866, 884, 892, 919, 969, 984, 995, 1006, 1009, 1017, 1049, 1085, 1094, 1100, 1105, 1124, 1151, 1199, 1214, 1232, 1254, 1265, 1282, 1325, 1349, 1356, 1369, 1408, 1421, 1443, 1486, 1494, 1507, 1515, 1530, 1607, 1646, 1697, 2295, 3026, 3032, 3041, 3073, 3098, 3117, 3125, 3172, 3172, 3182, 3182, 3189, 3214
Zero-point energy: 6.190 eV
Entropy at 298.15 K (vibrations below 60 cm^-1 counted as 60): 499.4 J/(mol K)
Rotational constants (GHz): 1.363, 0.249, 0.225

28
CC[C@@H]1[C@@H](C#N)[C@H]1/N=C/c1ccncc1 C12H13N3
H -3.2945 3.1191 1.7655
H -3.1346 0.4556 0.7787
C -1.5300 2.0175 2.3591
C 2.5289 -2.8725 -0.7095
C -2.3623 3.2915 2.3032
C 3.4912 -3.2619 -1.6349
C 1.9135 -1.1250 -2.2167
H 1.2984 -0.2770 -2.4795
C -2.4049 0.8868 -1.1727
N -2.5678 1.0434 -2.3076
H 2.4160 -3.4142 0.2204
N 0.0075 -0.2928 -0.2331
H -1.8228 4.0846 1.7866
H -0.6045 2.1955 2.9098
H -0.5986 2.1592 0.3569
C 0.7027 -1.3408 -0.0377
H 4.1334 -4.1088 -1.4308
H -2.6075 3.6462 3.3026
C 2.8997 -1.5945 -3.0698
C 1.7218 -1.7778 -0.9997
N 3.6875 -2.6435 -2.7993
H 3.0719 -1.1092 -4.0212
H -1.0748 -0.6219 1.5952
C -1.1927 1.5078 0.9845
H -2.0737 1.2415 2.9036
H 0.5764 -1.9616 0.8557
C -2.2300 0.7033 0.2417
C -0.9502 0.0495 0.7490

CC[C@@H]1[C@H]2[C@@H](NC(=O)c3ccccc3)CC[C@@H]2N[C@@H]1C#N, C17H21N3O

Vibrational wavenumbers, cm⁻¹: 21, 25, 37, 39, 78, 101, 111, 127, 141, 156, 183, 209, 228, 249, 256, 263, 316, 378, 388, 410, 413, 420, 448, 451, 484, 516, 563, 593, 619, 625, 644, 678, 702, 718, 741, 768, 802, 814, 823, 849, 863, 879, 908, 925, 930, 946, 980, 989, 995, 1004, 1013, 1018, 1020, 1045, 1054, 1061, 1088, 1101, 1129, 1134, 1152, 1159, 1175, 1183, 1193, 1200, 1202, 1232, 1245, 1259, 1276, 1285, 1289, 1304, 1314, 1329, 1332, 1349, 1351, 1359, 1368, 1392, 1404, 1420, 1425, 1431, 1448, 1480, 1492, 1501, 1509, 1513, 1514, 1521, 1548, 1629, 1652, 1726, 2286, 2934, 3002, 3024, 3032, 3048, 3055, 3056, 3065, 3093, 3099, 3110, 3113, 3120, 3124, 3173, 3187, 3197, 3207, 3214, 3567, 3651
Zero-point energy: 9.732 eV
Entropy at 298.15 K (vibrations below 60 cm^-1 counted as 60): 592.1 J/(mol K)
Rotational constants (GHz): 0.546, 0.179, 0.157

42
CC[C@@H]1[C@H]2[C@@H](NC(=O)c3ccccc3)CC[C@@H]2N[C@@H]1C#N C17H21N3O
H 0.3484 2.4234 -3.4265
C 1.0202 1.1976 2.2775
H -1.1381 -5.9884 0.7488
C -1.7671 -2.6274 -1.0441
H 2.6973 0.9871 -2.7543
C 0.0899 2.1763 -1.2526
H -0.7588 1.4994 -1.4395
C 0.2478 1.5075 1.0068
C -2.7030 -3.6513 -1.1402
H 2.3977 -0.1641 -0.7101
H -0.3303 2.1573 3.6897
C -0.3839 -4.0237 0.3499
H 0.7033 0.9308 4.4038
C 0.4429 -1.7491 -0.1444
C -1.3144 -5.0483 0.2458
H 0.5165 -4.1385 0.9359
H -0.6639 0.4450 3.4064
C 1.0279 1.4850 -0.2918
H -0.5900 0.8078 0.9203
H 1.4834 0.2198 2.1479
H -0.0597 -0.9398 -1.9437
H -1.3815 2.9538 1.3156
C -2.4748 -4.8643 -0.5006
C 0.1307 1.1848 3.5138
H -1.9739 -1.6781 -1.5205
C -0.3638 2.9523 0.9219
N 0.9951 4.6906 2.3543
H -3.6113 -3.4985 -1.7053
H -3.2021 -5.6600 -0.5763
H 1.8224 1.9285 2.4009
H 1.6440 3.0730 -2.4190
N 0.4743 -0.7917 -1.1071
C 0.4006 3.9275 1.7203
C 0.9245 2.2606 -2.5176
C 1.6420 0.8769 -2.5152
H -1.1990 3.7394 -0.8048
N -0.3152 3.3551 -0.5064
C -0.5993 -2.8115 -0.3038
O 1.2173 -1.7473 0.8006
H 1.9061 2.1339 -0.1804
C 1.4738 0.2650 -1.0912
H 1.2241 0.2037 -3.2649

CC[C@@H]1[C@@H](C#N)NCC[C@H]1C(=O)c1cccnc1N, C14H18N4O

Vibrational wavenumbers, cm⁻¹: 19, 33, 46, 49, 100, 115, 130, 141, 174, 190, 226, 242, 251, 291, 301, 325, 352, 364, 407, 411, 428, 441, 479, 501, 541, 555, 578, 582, 596, 677, 686, 737, 761, 783, 788, 816, 832, 852, 884, 900, 910, 958, 974, 978, 995, 1012, 1025, 1031, 1051, 1058, 1098, 1108, 1137, 1141, 1163, 1166, 1182, 1210, 1229, 1267, 1278, 1296, 1311, 1314, 1325, 1348, 1357, 1372, 1377, 1381, 1387, 1391, 1418, 1426, 1468, 1486, 1496, 1501, 1503, 1505, 1514, 1517, 1585, 1618, 1652, 1692, 2295, 3026, 3028, 3029, 3038, 3048, 3055, 3066, 3081, 3088, 3101, 3111, 3119, 3170, 3202, 3223, 3503, 3562, 3728
Zero-point energy: 8.448 eV
Entropy at 298.15 K (vibrations below 60 cm^-1 counted as 60): 562.7 J/(mol K)
Rotational constants (GHz): 0.788, 0.212, 0.200

37
CC[C@@H]1[C@@H](C#N)NCC[C@H]1C(=O)c1cccnc1N C14H18N4O
C 1.0232 -0.5551 -0.0796
C 2.7771 2.7707 0.2696
H -0.0593 -1.5738 2.1302
H -2.0055 0.7562 2.4825
O 1.2696 -1.7075 -0.4230
N -4.6548 -2.2615 -0.6807
N -2.7929 -1.0602 1.8831
H 4.7986 3.1422 -0.3684
C -1.7459 -0.3035 2.5586
H 0.8379 2.0434 0.7621
H 2.6054 3.7735 0.6281
C -0.3613 -0.2447 0.4666
C -1.6857 0.6597 -2.1519
H -2.5974 1.0808 -1.7269
H 3.0513 -1.7217 -1.0750
H -1.7654 0.7480 -3.2338
H 0.3760 0.0972 2.4795
C 1.7990 1.7974 0.3353
C 2.0434 0.5034 -0.1341
H -0.5627 -1.1728 -2.1999
C -1.4340 -1.0709 -0.2508
C -3.8470 -1.6059 -0.1768
H -0.5968 0.8111 0.3236
H -2.2918 -1.4023 -2.1854
H -0.8483 1.2836 -1.8382
H -3.0533 0.2468 0.3100
C -2.7837 -0.8050 0.4461
H -1.1958 -2.1279 -0.1065
H 4.6356 -1.0547 -1.4870
H -2.6568 -2.0520 2.0431
C -0.3586 -0.5342 1.9740
C 4.0033 2.4116 -0.2858
H -1.7698 -0.5644 3.6155
C -1.4875 -0.8010 -1.7583
C 3.3422 0.2487 -0.6663
N 4.2912 1.2015 -0.7403
N 3.7007 -0.9567 -1.1392

CC[C@@H]1[C@@H](C(=O)c2cccnc2N)CCN[C@@H]1C#N, C14H18N4O

Vibrational wavenumbers, cm⁻¹: 24, 35, 50, 64, 102, 117, 129, 140, 168, 202, 219, 240, 249, 265, 289, 328, 345, 376, 407, 412, 435, 441, 460, 519, 535, 542, 582, 614, 649, 682, 692, 738, 761, 767, 784, 806, 819, 844, 890, 897, 907, 936, 977, 983, 995, 1008, 1019, 1029, 1043, 1063, 1105, 1107, 1112, 1140, 1161, 1166, 1194, 1220, 1227, 1265, 1277, 1291, 1300, 1314, 1330, 1346, 1355, 1371, 1376, 1383, 1390, 1398, 1420, 1421, 1468, 1487, 1496, 1499, 1501, 1503, 1508, 1518, 1585, 1618, 1652, 1691, 2289, 3024, 3033, 3037, 3041, 3044, 3059, 3079, 3082, 3087, 3104, 3112, 3121, 3170, 3206, 3224, 3520, 3562, 3729
Zero-point energy: 8.449 eV
Entropy at 298.15 K (vibrations below 60 cm^-1 counted as 60): 562.9 J/(mol K)
Rotational constants (GHz): 0.668, 0.230, 0.213

37
CC[C@@H]1[C@@H](C(=O)c2cccnc2N)CCN[C@@H]1C#N C14H18N4O
H 3.8985 -2.7294 -1.5827
O 1.1235 -0.4526 -1.7081
H -4.0080 -0.2847 -1.5723
C -1.9768 -0.8243 -0.9891
C 3.5795 -2.4107 2.1130
H -3.1249 1.7258 -1.1509
H 1.3058 1.9296 0.9218
C -0.5749 2.9486 0.6304
C 0.4865 1.9451 0.1997
H -0.9241 2.7118 1.6382
N 3.1440 -2.1178 -1.3357
H -3.5219 -1.8985 -2.0517
H -1.2184 -1.5282 -1.3324
C 0.9785 -0.3702 -0.4916
H -0.1618 3.9554 0.6623
H 2.5747 -1.6389 -2.0119
H -0.4537 0.1898 1.0252
C -0.1154 0.5392 0.0473
H 0.9764 -0.2995 2.2436
C -3.1682 -0.8756 -1.9374
H 4.2699 -2.9587 2.7422
H -2.2846 -1.1496 0.0081
C -2.9514 1.2348 0.8540
C 1.7465 -0.9337 1.8303
H -1.4807 3.3166 -1.1587
N -3.4043 0.8762 1.8557
C 2.6020 -1.6004 2.6856
N -1.7429 2.9677 -0.2450
C -1.3287 0.5554 -0.8854
C 2.9181 -1.9161 -0.0260
H 2.5197 -1.5059 3.7569
H -2.8952 -0.5047 -2.9262
H -0.9894 0.8605 -1.8795
N 3.7451 -2.5736 0.8085
C 1.8714 -1.0694 0.4444
H 0.9077 2.2460 -0.7637
C -2.3222 1.6400 -0.4187

CC[C@@H]1[C@@H]2C[C@@H]2C[C@H](F)C[C@H]1C(C)=O, C12H19FO

Vibrational wavenumbers, cm⁻¹: 60, 80, 115, 121, 131, 157, 165, 207, 248, 258, 275, 308, 319, 344, 393, 422, 435, 442, 482, 552, 558, 632, 698, 730, 807, 808, 833, 852, 882, 898, 914, 952, 977, 990, 1010, 1025, 1049, 1056, 1066, 1074, 1088, 1103, 1138, 1146, 1159, 1175, 1188, 1219, 1225, 1262, 1274, 1285, 1311, 1314, 1336, 1342, 1362, 1380, 1396, 1405, 1409, 1418, 1420, 1427, 1442, 1475, 1482, 1488, 1497, 1505, 1510, 1512, 1519, 1764, 3003, 3013, 3034, 3042, 3046, 3048, 3054, 3085, 3091, 3096, 3109, 3115, 3118, 3118, 3137, 3145, 3156, 3160, 3234
Zero-point energy: 7.941 eV
Entropy at 298.15 K (vibrations below 60 cm^-1 counted as 60): 485.5 J/(mol K)
Rotational constants (GHz): 0.698, 0.643, 0.534

33
CC[C@@H]1[C@@H]2C[C@@H]2C[C@H](F)C[C@H]1C(C)=O C12H19FO
H -1.6142 -0.7163 -1.3822
H -0.6588 0.1581 2.9277
C 0.8049 -0.0638 1.3163
C -0.4243 -0.4775 2.0835
H 1.8630 0.3731 -0.4501
H 1.4090 -1.2377 3.1119
H 1.3714 -2.4705 -2.7101
H 1.8021 -2.0167 -0.3542
H 1.2992 0.7975 1.7493
C -2.2954 -0.0087 0.4942
C 1.2078 2.9331 -0.4156
H 1.7080 2.7038 -1.3557
C 0.9715 -1.4891 -0.8255
C 1.1876 -1.4659 -2.3330
H 0.8332 -2.2521 1.7161
H 0.3208 -1.0724 -2.8631
C -0.1185 2.2158 -0.3032
C -1.6082 0.2321 -0.8392
H 1.8667 2.6149 0.3931
H -2.3707 -1.3497 2.1352
C 0.9029 -0.0923 -0.2027
H 0.0749 -2.0661 -0.5989
H -2.4324 0.9303 1.0277
O -1.0824 2.7717 0.1777
F -3.5776 -0.4814 0.1771
H 2.0486 -0.8485 -2.5946
H -1.3918 -1.9239 0.8028
H 0.0941 0.9055 -1.9007
C 0.8382 -1.2849 2.1970
H 1.0403 4.0020 -0.3268
C -1.6390 -1.0379 1.3883
C -0.1863 0.7974 -0.8458
H -2.2446 0.9203 -1.3966